## Car cut from different solids and heated, 1.5 ps at each temperature, calculated

cut from             atoms       300 K                         700 K                         1100 K                        1600 K                                 2200 K
gallium nitride      Ga11N11     loses its shape without heat  loses its shape without heat  loses its shape without heat  loses its shape without heat           loses its shape without heat
potassium bromide    K18Br18     loses its shape without heat  loses its shape without heat  loses its shape without heat  loses its shape without heat           loses its shape without heat
gold                 Au46        loses its shape without heat  loses its shape without heat  loses its shape without heat  loses its shape without heat           loses its shape without heat
calcium oxide        Ca18O18     loses its shape without heat  loses its shape without heat  loses its shape without heat  loses its shape without heat           loses its shape without heat
magnesium oxide      Mg17O17     loses its shape without heat  loses its shape without heat  loses its shape without heat  loses its shape without heat           loses its shape without heat
silicon carbide      C16H44Si16  holds its shape               holds its shape               bends but holds               holds its shape                        bends but holds
germanium            Ge26H40     loses its shape without heat  loses its shape without heat  loses its shape without heat  loses its shape without heat           loses its shape without heat
cubic boron nitride  B13H42N13   bends but holds               bends but holds               loses a piece                 loses a piece                          breaks up
copper chloride      Cu13Cl13    loses its shape without heat  loses its shape without heat  loses its shape without heat  loses its shape without heat           loses its shape without heat
silver               Ag44        loses its shape without heat  loses its shape without heat  loses its shape without heat  loses its shape without heat           loses its shape without heat
silicon              H48Si37     holds its shape               holds its shape               holds its shape               holds its shape                        holds its shape
zinc oxide           Zn14O14     loses its shape without heat  loses its shape without heat  loses its shape without heat  loses its shape without heat           loses its shape without heat
copper               Cu44        loses its shape without heat  loses its shape without heat  loses its shape without heat  loses its shape without heat           loses its shape without heat
silver chloride      Ag22Cl22    loses its shape without heat  loses its shape without heat  loses its shape without heat  loses its shape without heat           loses its shape without heat
zinc sulfide         Zn11S11     loses its shape without heat  loses its shape without heat  loses its shape without heat  loses its shape without heat           loses its shape without heat
diamond              C30H44      holds its shape               holds its shape               holds its shape               bends but holds                        bends but holds
table salt           Na18Cl18    bends but holds               bends but holds               rearranges                    loses its order and draws into a ball  loses its order

## Horse cut from silicon carbide, C17H56Si19, heated, 1.5 ps at each temperature

| temperature (K) | bonds left from before heating | pieces | outcome |
| --- | --- | --- | --- |
| 300 | 100% | 1 | holds its shape |
| 700 | 100% | 1 | holds its shape |
| 1100 | 100% | 1 | holds its shape |
| 1600 | 100% | 1 | holds its shape |
| 2200 | 100% | 1 | bends but holds |

## Pyramid cut from copper chloride, Cu11Cl11, heated, 1.5 ps at each temperature

| temperature (K) | bonds left from before heating | pieces | outcome |
| --- | --- | --- | --- |
| 300 | 100% | 1 | bends but holds |
| 700 | 85% | 1 | rearranges |
| 1100 | 65% | 1 | loses its order |
| 1600 | 58% | 1 | loses its order |
| 2200 | 58% | 1 | loses its order |

## Ring cut from calcium oxide, Ca19O19, heated, 1.5 ps at each temperature

| temperature (K) | bonds left from before heating | pieces | outcome |
| --- | --- | --- | --- |
| 300 | 100% | 1 | bends but holds |
| 700 | 96% | 1 | folds up |
| 1100 | 96% | 1 | folds up |
| 1600 | 94% | 1 | folds up |
| 2200 | 91% | 1 | bends but holds |

Relaxed (Å):
Ca -4.25 -2.22 -0.04
O -4.36 -0.04 0.17
Ca -4.41 -0.19 2.34
Ca -4.45 2.02 -0.31
O -3.60 -4.28 -0.01
Ca -3.83 -4.41 2.17
O -4.38 -2.29 2.15
Ca -3.37 3.91 2.36
O -3.56 3.87 0.19
Ca -2.38 -6.07 -0.08
O -2.70 -6.27 2.11
Ca -2.62 5.84 0.00
O -2.41 5.79 2.19
O -0.96 -7.71 0.14
Ca -1.35 -7.91 2.22
O -0.88 7.10 -0.09
Ca -0.68 7.13 2.11
Ca 1.22 -7.66 0.12
O 0.82 -8.50 2.23
Ca 1.25 7.45 -0.34
O 1.44 7.45 1.86
O 2.31 -5.96 -0.26
Ca 3.40 -4.44 0.64
O 3.65 -3.81 2.81
Ca 4.99 5.37 -0.64
O 5.27 5.54 1.54
O 3.27 6.70 -0.46
Ca 3.52 6.81 1.73
O 5.35 -3.42 0.59
Ca 5.76 -3.08 2.67
Ca 7.00 -2.14 -0.03
O 7.39 -1.82 2.13
O 7.86 -0.18 -0.40
Ca 8.32 0.10 1.74
Ca 7.64 1.97 -0.68
O 8.01 2.22 1.48
O 6.54 3.83 -0.65
Ca 6.87 4.07 1.51

## Snake cut from gold, Au34

Root-mean-square spreads of the atoms along three axes (Å): as cut 7.1 × 2.0 × 1.1, relaxed 3.3 × 2.0 × 1.8

Energy released: 16.1 eV, error not measured

As cut (Å):
Au (-2.05, 2.02, 0.02); Au (-0.03, -0.03, -0.02); Au (-0.01, 1.99, 2.05); Au (-0.00, 4.02, 0.00); Au (2.04, 0.02, 2.04); Au (2.02, 2.06, 0.03); Au (2.04, 4.03, 2.01); Au (4.00, 2.02, 2.03); Au (4.06, 4.03, -0.00); Au (4.06, 6.05, 1.99); Au (6.05, 2.01, 0.01); Au (6.05, 4.06, 2.01); Au (6.07, 6.09, -0.00); Au (8.09, 0.01, -0.05); Au (8.07, 1.99, 2.01); Au (8.08, 4.06, 0.02); Au (10.10, -1.98, 0.01); Au (10.09, 0.01, 2.02); Au (10.09, 2.02, 0.03); Au (12.14, -4.07, 0.03); Au (12.15, -2.05, 2.00); Au (12.13, 0.01, 0.01); Au (14.16, -4.04, 2.03); Au (14.14, -1.98, 0.01); Au (16.16, -4.04, 0.00); Au (16.20, -2.04, 2.02); Au (16.20, 0.02, 0.03); Au (18.16, -4.03, 2.01); Au (18.21, -2.03, 0.01); Au (18.19, -2.01, 4.03); Au (18.22, -0.00, 2.05); Au (20.22, -4.07, 0.00); Au (20.18, -2.03, 2.04); Au (20.20, -0.00, 0.00)

Relaxed (Å):
Au (4.01, 2.44, -0.89); Au (3.93, -0.35, -0.87); Au (4.52, 0.97, 1.37); Au (6.22, 3.83, -1.59); Au (6.14, -1.12, 0.67); Au (6.24, 0.99, -1.25); Au (6.01, 3.21, 1.02); Au (6.63, 1.30, 2.87); Au (8.51, 2.43, -1.23); Au (8.21, 4.73, 0.12); Au (8.47, -0.11, -0.33); Au (8.29, 3.43, 2.45); Au (10.49, 3.13, 0.52); Au (8.13, -0.89, 2.50); Au (9.09, 1.30, 3.91); Au (10.83, 3.29, 3.23); Au (8.34, -2.74, 0.43); Au (10.12, -1.11, 4.47); Au (10.56, 0.33, 1.56); Au (10.70, -4.21, 0.08); Au (10.39, -2.50, 2.19); Au (11.87, 0.93, 4.08); Au (12.72, -3.84, 1.97); Au (10.75, -1.60, -0.55); Au (13.10, -2.99, -0.59); Au (12.61, -1.65, 3.56); Au (10.76, 1.02, -1.25); Au (14.44, -1.79, 1.59); Au (13.04, -0.35, -1.34); Au (14.39, 0.38, 3.20); Au (12.80, 2.12, 1.81); Au (15.41, -1.55, -0.90); Au (14.75, 0.72, 0.52); Au (13.03, 2.37, -0.84)

## Stick-man cut from silicon carbide, C13H36Si11, heated, 1.5 ps at each temperature

| temperature (K) | bonds left from before heating | pieces | outcome |
| --- | --- | --- | --- |
| 300 | 100% | 1 | bends but holds |
| 700 | 100% | 1 | holds its shape |
| 1100 | 100% | 1 | holds its shape |
| 1600 | 100% | 1 | holds its shape |
| 2200 | 100% | 1 | holds its shape |